Computed positions (Å) and forces (kJ/mol/Å, ±0.9), distorted molecules. Atoms in the order of the SMILES, hydrogens last

OB(O)CCl:

Energy above the relaxed shape: 10.3 kJ/mol

Positions:
O1 0.535 0.535 1.362
B2 -0.033 -0.144 0.323
O3 -0.459 -1.457 0.424
C4 -0.223 0.590 -1.026
Cl5 1.219 0.369 -1.964
H6 0.703 0.054 2.171
H7 -0.260 -1.889 1.287
H8 -1.078 0.211 -1.635
H9 -0.377 1.664 -0.893

Forces:
O1 3.5 25.2 -28.7
B2 -19.4 -115.8 115.3
O3 44.1 7.9 84.4
C4 -184.7 51.1 -46.3
Cl5 114.2 -15.7 -72.6
H6 -5.6 -12.8 -3.3
H7 -24.4 59.4 -109.7
H8 64.0 16.5 58.5
H9 8.5 -15.8 2.5

Bond to hydrogen, length, relaxed length, force on H away from its neighbour:
O1–H6 0.956 0.958 2.7
O3–H7 0.985 0.958 -127.0
C4–H8 1.116 1.084 -86.6
C4–H9 1.093 1.085 -16.4

CC#C/C(CBr)=N/O:

Energy above the relaxed shape: 221.6 kJ/mol

Positions:
C1 -0.614 2.812 1.244
C2 -0.282 1.628 0.590
C3 0.111 0.494 0.139
C4 0.371 -0.681 -0.664
C5 0.388 -2.014 0.211
Br6 -1.461 -2.783 0.360
N7 0.563 -0.563 -1.834
O8 0.847 -1.866 -2.389
H9 -1.467 2.730 2.169
H10 -0.746 3.586 0.707
H11 0.236 3.107 2.063
H12 0.448 -1.795 1.281
H13 0.869 -2.818 -0.254
H14 0.973 -1.816 -3.341

Forces:
C1 70.5 -283.5 958.6
C2 197.8 -647.8 -242.8
C3 -185.6 478.1 112.0
C4 -124.0 -161.9 876.4
C5 -221.6 200.8 -28.8
Br6 5.6 27.4 -40.5
N7 153.9 -64.6 -755.4
O8 -17.4 -1.3 60.5
H9 155.5 -9.0 -294.7
H10 -121.9 516.7 -375.0
H11 -126.0 -62.7 -211.6
H12 108.6 -5.4 -58.7
H13 120.4 -73.3 -12.3
H14 -16.1 86.4 12.4

Bond to hydrogen, length, relaxed length, force on H away from its neighbour:
C1–H9 1.261 1.088 -320.8
C1–H10 0.951 1.088 649.0
C1–H11 1.217 1.088 -245.7
C5–H12 1.094 1.083 -52.5
C5–H13 1.046 1.082 117.2
O8–H14 0.962 0.960 -9.9

C=C[C@@H](C)N/C=C/C#CC:

Energy above the relaxed shape: 30.6 kJ/mol

Positions:
C1 0.593 -2.164 -1.402
C2 0.863 -1.092 -2.052
C3 0.006 0.184 -2.001
C4 -0.527 0.504 -3.420
N5 -1.053 0.178 -1.099
C6 -0.906 0.226 0.275
C7 0.229 0.401 0.946
C8 0.236 0.600 2.356
C9 0.279 0.739 3.565
C10 0.337 0.905 5.005
H11 1.238 -3.063 -1.459
H12 -0.248 -2.273 -0.717
H13 1.728 -1.033 -2.672
H14 0.697 1.017 -1.756
H15 -1.147 -0.269 -3.728
H16 0.310 0.537 -4.149
H17 -1.022 1.487 -3.420
H18 -1.899 -0.264 -1.418
H19 -1.879 0.145 0.810
H20 1.167 0.443 0.443
H21 1.303 1.262 5.301
H22 -0.423 1.670 5.325
H23 0.135 -0.052 5.521

Forces:
C1 -20.7 -344.5 174.6
C2 -38.5 282.7 -92.6
C3 191.4 28.6 -169.4
C4 186.6 138.1 56.1
N5 -127.1 -18.7 120.0
C6 -162.8 -20.2 -34.9
C7 18.6 28.8 78.3
C8 5.4 -8.2 80.6
C9 1.5 -15.9 -108.0
C10 -124.2 21.5 40.8
H11 -39.9 67.4 -6.8
H12 11.2 23.9 -24.2
H13 47.7 6.8 -40.0
H14 -30.2 -31.6 15.7
H15 -142.4 -123.1 -58.9
H16 -41.1 4.1 50.2
H17 0.3 -46.7 -4.7
H18 3.1 5.2 0.9
H19 90.4 12.1 -36.3
H20 49.8 0.6 -32.4
H21 50.1 14.9 21.5
H22 65.7 -76.8 -13.5
H23 5.1 50.9 -16.9

Bond to hydrogen, length, relaxed length, force on H away from its neighbour:
C1–H11 1.108 1.080 -77.6
C1–H12 1.090 1.081 -26.2
C2–H13 1.066 1.084 62.4
C3–H14 1.110 1.095 -39.1
C4–H15 1.038 1.091 194.3
C4–H16 1.110 1.089 -63.8
C4–H17 1.101 1.088 -41.8
N5–H18 1.006 1.004 -5.2
C6–H19 1.113 1.081 -97.3
C7–H20 1.065 1.081 59.2
C10–H21 1.072 1.088 56.1
C10–H22 1.125 1.089 -100.5
C10–H23 1.106 1.090 -52.9

CS[C@@H]1O[C@@H]1[Si](C)(C)C:

Energy above the relaxed shape: 712.4 kJ/mol

Positions:
C1 3.667 0.299 0.591
S2 2.336 -0.294 -0.096
C3 1.223 1.250 -0.254
O4 0.646 1.673 1.001
C5 -0.318 1.270 -0.228
Si6 -1.197 -0.278 -0.283
C7 -2.992 0.197 -0.181
C8 -0.784 -1.145 1.344
C9 -0.833 -1.249 -1.621
H10 4.078 1.304 0.480
H11 4.157 -0.600 0.906
H12 3.325 0.649 1.822
H13 1.729 1.931 -0.596
H14 -0.523 2.055 -0.691
H15 -3.208 0.930 -1.295
H16 -3.724 -0.449 -0.165
H17 -3.255 1.001 0.552
H18 -1.624 -2.227 1.340
H19 0.199 -1.666 1.384
H20 -1.082 -0.948 2.185
H21 -1.135 -0.469 -2.484
H22 0.300 -1.570 -1.761
H23 -1.645 -2.043 -1.777

Forces:
C1 121.7 332.6 726.5
S2 -561.4 -57.2 -366.3
C3 -476.7 -773.5 576.2
O4 -149.9 -93.3 -224.1
C5 660.8 -420.3 399.4
Si6 -204.6 26.8 574.1
C7 233.2 648.8 -301.8
C8 93.9 -652.9 -869.9
C9 77.3 -145.3 -549.7
H10 79.8 -70.5 -136.8
H11 162.4 9.7 -31.8
H12 60.3 -97.5 -246.3
H13 486.9 687.8 -417.5
H14 -245.2 665.0 -349.6
H15 53.9 -214.3 281.5
H16 -349.8 -360.8 -5.9
H17 61.9 -72.1 -24.5
H18 216.4 247.5 -63.7
H19 -56.9 56.4 -6.9
H20 -263.4 339.3 873.6
H21 96.9 -161.1 120.7
H22 -253.2 40.5 13.8
H23 155.6 64.2 29.0

Bond to hydrogen, length, relaxed length, force on H away from its neighbour:
C1–H10 1.091 1.088 -21.0
C1–H11 1.071 1.086 56.8
C1–H12 1.325 1.087 -270.2
C3–H13 0.915 1.086 937.5
C5–H14 0.934 1.088 785.9
C7–H15 1.351 1.091 -357.0
C7–H16 0.976 1.091 500.8
C7–H17 1.119 1.090 -82.4
C8–H18 1.370 1.092 -328.0
C8–H19 1.113 1.088 -76.9
C8–H20 0.914 1.090 963.1
C9–H21 1.202 1.091 -215.6
C9–H22 1.186 1.090 -254.5
C9–H23 1.146 1.091 -158.6

NC[C@@H](O)CC(=O)CC(N)=O:

Energy above the relaxed shape: 190.7 kJ/mol

Positions:
N1 2.163 2.513 -0.102
C2 1.455 1.467 -0.843
C3 1.685 0.150 -0.116
O4 1.334 0.294 1.247
C5 0.883 -1.015 -0.686
C6 -0.605 -0.807 -0.494
O7 -1.226 -0.104 -1.269
C8 -1.207 -1.507 0.698
C9 -2.578 -1.199 0.891
N10 -3.430 -0.565 0.270
O11 -3.074 -1.818 2.118
H12 3.144 2.531 -0.345
H13 1.786 3.425 -0.312
H14 1.765 1.371 -1.887
H15 0.392 1.700 -0.831
H16 2.748 -0.109 -0.199
H17 1.628 1.184 1.483
H18 1.080 -1.101 -1.754
H19 1.201 -1.930 -0.188
H20 -0.590 -1.253 1.562
H21 -1.066 -2.582 0.554
H22 -3.021 -0.129 -0.540
H23 -4.385 -0.412 0.537

Forces:
N1 -0.4 -2.3 -1.0
C2 0.7 2.6 0.5
C3 0.4 1.2 1.3
O4 -1.5 -1.8 -3.2
C5 -1.2 3.7 -6.6
C6 97.7 -21.1 -13.5
O7 -21.7 -1.4 10.7
C8 203.3 46.5 -180.5
C9 -248.0 -661.8 1175.8
N10 -178.7 343.7 -453.5
O11 233.0 257.5 -522.4
H12 -0.1 -0.5 0.4
H13 0.1 0.6 -0.3
H14 0.1 0.0 0.2
H15 0.4 0.3 -0.7
H16 1.0 0.2 0.4
H17 -0.3 0.0 1.3
H18 2.9 0.0 -0.9
H19 -0.7 0.3 -0.7
H20 -28.4 8.7 8.4
H21 -20.7 5.7 4.1
H22 -59.0 53.7 -63.4
H23 21.3 -35.5 43.9

Bond to hydrogen, length, relaxed length, force on H away from its neighbour:
N1–H12 1.011 1.011 -0.2
N1–H13 1.009 1.009 0.6
C2–H14 1.093 1.093 -0.2
C2–H15 1.088 1.088 -0.3
C3–H16 1.097 1.097 0.9
O4–H17 0.967 0.967 0.2
C5–H18 1.089 1.089 1.4
C5–H19 1.089 1.089 -0.8
C8–H20 1.092 1.092 -7.4
C8–H21 1.094 1.094 -8.8
N10–H22 1.007 1.007 50.3
N10–H23 1.003 1.003 -14.0

C=CC/C=C(/NC(C)=O)C1CC1:

Energy above the relaxed shape: 84.6 kJ/mol

Positions:
C1 -3.230 -0.280 -2.129
C2 -2.651 -1.035 -1.256
C3 -2.197 -0.536 0.073
C4 -0.824 -0.921 0.397
C5 0.206 -0.014 0.510
N6 1.538 -0.303 0.858
C7 2.105 -1.556 1.286
C8 3.557 -1.472 1.615
O9 1.434 -2.560 1.318
C10 0.062 1.457 0.341
C11 0.887 2.263 -0.693
C12 -0.548 2.109 -0.880
H13 -3.532 0.824 -1.965
H14 -3.581 -0.647 -3.079
H15 -2.436 -2.022 -1.484
H16 -2.789 -1.053 0.925
H17 -2.417 0.545 0.148
H18 -0.587 -1.897 0.500
H19 2.211 0.434 0.864
H20 3.645 -1.358 2.693
H21 3.970 -2.469 1.437
H22 4.083 -0.718 1.095
H23 -0.021 2.070 1.295
H24 1.575 1.622 -1.279
H25 1.383 3.138 -0.317
H26 -0.939 1.418 -1.605
H27 -1.235 2.969 -0.746

Forces:
C1 -209.5 320.2 -171.0
C2 70.4 53.0 190.1
C3 -175.6 -29.5 164.3
C4 224.0 391.4 -32.4
C5 -73.3 -25.3 -17.7
N6 98.3 -249.1 84.8
C7 -172.6 189.1 -130.9
C8 -31.9 -161.8 99.2
O9 20.1 -24.6 25.9
C10 -16.6 185.4 86.7
C11 176.6 -180.1 13.7
C12 -178.4 58.6 50.3
H13 74.4 -182.9 5.1
H14 12.5 -21.4 -16.7
H15 33.1 -177.3 -39.1
H16 29.7 76.7 -133.5
H17 30.9 -53.8 7.1
H18 50.3 -285.0 38.6
H19 -17.2 55.1 -14.5
H20 6.6 36.9 6.7
H21 9.0 28.6 -27.7
H22 52.4 73.2 -46.1
H23 -12.5 -101.6 -110.8
H24 -60.3 52.8 7.9
H25 -33.2 40.8 -9.2
H26 26.4 -12.5 -36.0
H27 66.8 -56.9 5.0

Bond to hydrogen, length, relaxed length, force on H away from its neighbour:
C1–H13 1.156 1.083 -193.3
C1–H14 1.077 1.080 17.9
C2–H15 1.036 1.085 184.5
C3–H16 1.159 1.093 -147.5
C3–H17 1.106 1.089 -58.3
C4–H18 1.010 1.079 291.3
N6–H19 0.998 1.004 29.0
C8–H20 1.088 1.089 11.0
C8–H21 1.094 1.085 -18.2
C8–H22 1.056 1.089 101.0
C10–H23 1.137 1.084 -146.8
C11–H24 1.108 1.081 -72.2
C11–H25 1.074 1.078 14.7
C12–H26 1.075 1.079 22.7
C12–H27 1.109 1.079 -84.9